## Computed torsional profiles (gas phase, the rest relaxed at each angle, atoms numbered as in the SMILES, hydrogens last, ±0.4 kJ/mol)

### CC(=O)N(C)CF

{"c2_n4_c6_f7_angle_degrees": 0, "energy_kj_per_mol": 40}
{"c2_n4_c6_f7_angle_degrees": 30, "energy_kj_per_mol": 23}
{"c2_n4_c6_f7_angle_degrees": 60, "energy_kj_per_mol": 4}
{"c2_n4_c6_f7_angle_degrees": 90, "energy_kj_per_mol": 0}
{"c2_n4_c6_f7_angle_degrees": 120, "energy_kj_per_mol": 6}
{"c2_n4_c6_f7_angle_degrees": 150, "energy_kj_per_mol": 15}
{"c2_n4_c6_f7_angle_degrees": 180, "energy_kj_per_mol": 28}
{"c2_n4_c6_f7_angle_degrees": 210, "energy_kj_per_mol": 15}
{"c2_n4_c6_f7_angle_degrees": 240, "energy_kj_per_mol": 6}
{"c2_n4_c6_f7_angle_degrees": 270, "energy_kj_per_mol": 0}
{"c2_n4_c6_f7_angle_degrees": 300, "energy_kj_per_mol": 4}
{"c2_n4_c6_f7_angle_degrees": 330, "energy_kj_per_mol": 23}

### C=NCC=O

{"c1_n2_c3_c4_angle_degrees": 0, "energy_kj_per_mol": 16}
{"c1_n2_c3_c4_angle_degrees": 30, "energy_kj_per_mol": 12}
{"c1_n2_c3_c4_angle_degrees": 60, "energy_kj_per_mol": 11}
{"c1_n2_c3_c4_angle_degrees": 90, "energy_kj_per_mol": 6}
{"c1_n2_c3_c4_angle_degrees": 120, "energy_kj_per_mol": 0}
{"c1_n2_c3_c4_angle_degrees": 150, "energy_kj_per_mol": 2}
{"c1_n2_c3_c4_angle_degrees": 180, "energy_kj_per_mol": 6}
{"c1_n2_c3_c4_angle_degrees": 210, "energy_kj_per_mol": 2}
{"c1_n2_c3_c4_angle_degrees": 240, "energy_kj_per_mol": 0}
{"c1_n2_c3_c4_angle_degrees": 270, "energy_kj_per_mol": 6}
{"c1_n2_c3_c4_angle_degrees": 300, "energy_kj_per_mol": 11}
{"c1_n2_c3_c4_angle_degrees": 330, "energy_kj_per_mol": 12}

### N#CCc1ccco1

{"c2_c3_c4_c5_angle_degrees": 0, "energy_kj_per_mol": 0}
{"c2_c3_c4_c5_angle_degrees": 30, "energy_kj_per_mol": 3}
{"c2_c3_c4_c5_angle_degrees": 60, "energy_kj_per_mol": 7}
{"c2_c3_c4_c5_angle_degrees": 90, "energy_kj_per_mol": 4}
{"c2_c3_c4_c5_angle_degrees": 120, "energy_kj_per_mol": 3}
{"c2_c3_c4_c5_angle_degrees": 150, "energy_kj_per_mol": 7}
{"c2_c3_c4_c5_angle_degrees": 180, "energy_kj_per_mol": 12}
{"c2_c3_c4_c5_angle_degrees": 210, "energy_kj_per_mol": 7}
{"c2_c3_c4_c5_angle_degrees": 240, "energy_kj_per_mol": 3}
{"c2_c3_c4_c5_angle_degrees": 270, "energy_kj_per_mol": 4}
{"c2_c3_c4_c5_angle_degrees": 300, "energy_kj_per_mol": 7}
{"c2_c3_c4_c5_angle_degrees": 330, "energy_kj_per_mol": 3}

### C=C([SiH3])[C@@H]1CO1

{"c1_c2_c4_c5_angle_degrees": 0, "energy_kj_per_mol": 17}
{"c1_c2_c4_c5_angle_degrees": 30, "energy_kj_per_mol": 12}
{"c1_c2_c4_c5_angle_degrees": 60, "energy_kj_per_mol": 4}
{"c1_c2_c4_c5_angle_degrees": 90, "energy_kj_per_mol": 5}
{"c1_c2_c4_c5_angle_degrees": 120, "energy_kj_per_mol": 13}
{"c1_c2_c4_c5_angle_degrees": 150, "energy_kj_per_mol": 16}
{"c1_c2_c4_c5_angle_degrees": 180, "energy_kj_per_mol": 8}
{"c1_c2_c4_c5_angle_degrees": 210, "energy_kj_per_mol": 2}
{"c1_c2_c4_c5_angle_degrees": 240, "energy_kj_per_mol": 1}
{"c1_c2_c4_c5_angle_degrees": 270, "energy_kj_per_mol": 9}
{"c1_c2_c4_c5_angle_degrees": 300, "energy_kj_per_mol": 11}
{"c1_c2_c4_c5_angle_degrees": 330, "energy_kj_per_mol": 12}